Calculated enthalpies of isomers of C5H10B2O5 (isolated molecules, 298.15 K, ±0.02 eV)

isomer: enthalpy above the lowest of these (eV)
- O=C1[C@@H](B(O)O)CC[C@@H]1B(O)O: 0.000
- C=C(CO/C=C\B(O)O)B(O)O: 1.740
- C=CO[C@@H](/C=C\B(O)O)B(O)O: 1.954